Conformers of C=Cc1cccc(S(=O)(=O)NCC(=O)O)c1 (computed, isolated molecules, atoms numbered as in the SMILES, hydrogens last, ±0.4 kJ/mol)

conformer,shape,energy above the lowest (kJ/mol)
1,C1-C2-C3-C4 4°; C6-C7-S8-O9 25°; C7-S8-N11-C12 -62°; S8-N11-C12-C13 92°; N11-C12-C13-O14 18°,0.0
2,C1-C2-C3-C4 170°; C6-C7-S8-O9 -155°; C7-S8-N11-C12 -61°; S8-N11-C12-C13 95°; N11-C12-C13-O14 13°,0.4
3,C1-C2-C3-C4 -6°; C6-C7-S8-O9 -23°; C7-S8-N11-C12 -64°; S8-N11-C12-C13 85°; N11-C12-C13-O14 -154°,6.0
4,C1-C2-C3-C4 -180°; C6-C7-S8-O9 -170°; C7-S8-N11-C12 86°; S8-N11-C12-C13 158°; N11-C12-C13-O14 -12°,6.1
5,C1-C2-C3-C4 165°; C6-C7-S8-O9 -145°; C7-S8-N11-C12 -88°; S8-N11-C12-C13 -85°; N11-C12-C13-O14 -19°,8.4